Isomers, calculated (isolated molecules, 298.15 K)

C6H8O5 (±0.9 kJ/mol)

{"isomer": "CC(=O)O/C=C/OCC(=O)O", "delta_h_relative_to_the_lowest_isomer_listed_kj_per_mol": 4.0}
{"isomer": "CC(=O)O/C=C\\OCC(=O)O", "delta_h_relative_to_the_lowest_isomer_listed_kj_per_mol": 0.0}

C6H10N2O3S (±2 kJ/mol)

{"isomer": "CS(=O)(=O)C[C@](N)(C#N)[C@@H]1CO1", "delta_h_relative_to_the_lowest_isomer_listed_kj_per_mol": 152.7}
{"isomer": "CC(=O)N[C@](O)(C#N)C[S@@](C)=O", "delta_h_relative_to_the_lowest_isomer_listed_kj_per_mol": 21.0}
{"isomer": "CC(=O)N/C=C\\C=N\\S(C)(=O)=O", "delta_h_relative_to_the_lowest_isomer_listed_kj_per_mol": 0.0}

C12H18N2 (±1 kJ/mol)

{"isomer": "NC[C@H]1CCC[C@@H](c2ccccc2)N1", "delta_h_relative_to_the_lowest_isomer_listed_kj_per_mol": 0.0}
{"isomer": "NC[C@H]1CCC[C@H](c2ccccc2)N1", "delta_h_relative_to_the_lowest_isomer_listed_kj_per_mol": 12.1}

C11H13NO3 (±1 kJ/mol)

{"isomer": "C/C(=C/c1ccc([N+](=O)[O-])cc1)CCO", "delta_h_relative_to_the_lowest_isomer_listed_kj_per_mol": 0.0}
{"isomer": "C/C(=C\\c1ccc([N+](=O)[O-])cc1)CCO", "delta_h_relative_to_the_lowest_isomer_listed_kj_per_mol": 0.0}